Acidities, calculated (isolated molecules, 298.15 K, machine-learned potential, ±2 kJ/mol)

**N#CCC1CCO1**

ion formed: atom, deprotonation enthalpy (kJ/mol)
- N#C[CH-]C1CCO1: C, 1513.2

**CN(C)C1CC([N+](=O)[O-])C(=O)O1**

- CN(C)C1C[C-]([N+](=O)[O-])C(=O)O1: C, 1388.4

**O=C(c1cncc(CCO)c1)c1conn1**

- O=C(c1cncc(CC[O-])c1)c1conn1: O, 1515.7

**C#CC(=N)Cc1ccc(C(F)(F)F)cc1**

- [C-]#CC(=N)Cc1ccc(C(F)(F)F)cc1: C, 1494.2

**O=C(O)N1CCN=N1**

- O=C([O-])N1CCN=N1: O, 1397.3

**O[SiH2]OCS**

- O[SiH2]OC[S-]: S, 1403.1
- [O-][SiH2]OCS: O, 1442.4